# Computed vibrations (gas phase, harmonic)

## O=[N+]([O-])C/N=C\CCc1ccccc1, C10H12N2O2

Harmonic vibrations (cm^-1): 21, 32, 46, 75, 82, 115, 161, 259, 271, 351, 354, 411, 465, 484, 509, 557, 576, 628, 629, 713, 755, 768, 785, 860, 869, 886, 925, 953, 981, 990, 1004, 1009, 1020, 1039, 1050, 1062, 1078, 1113, 1174, 1198, 1200, 1229, 1238, 1253, 1323, 1343, 1366, 1368, 1373, 1407, 1430, 1470, 1489, 1495, 1501, 1534, 1620, 1632, 1654, 1723, 3046, 3053, 3062, 3092, 3098, 3113, 3151, 3165, 3176, 3190, 3199, 3211
Zero-point energy: 553 kJ/mol
Entropy at 298.15 K (vibrations below 60 cm^-1 counted as 60): 476.2 J/(mol K)
Rotational constants (GHz): 0.931, 0.534, 0.401

## N#CCCC1CCC1, C7H11N

Harmonic vibrations (cm^-1): 51, 85, 151, 164, 246, 365, 380, 409, 569, 612, 749, 790, 824, 888, 914, 937, 944, 978, 988, 1026, 1092, 1129, 1155, 1199, 1221, 1242, 1260, 1269, 1273, 1293, 1300, 1355, 1364, 1414, 1480, 1483, 1490, 1494, 1519, 2296, 3036, 3043, 3050, 3057, 3060, 3072, 3086, 3110, 3112, 3118, 3135
Zero-point energy: 438 kJ/mol
Entropy at 298.15 K (vibrations below 60 cm^-1 counted as 60): 375.4 J/(mol K)
Rotational constants (GHz): 4.356, 1.089, 1.039

## CC(=O)O[C@@H]1CO[C@H](CO)C1, C7H12O4

Harmonic vibrations (cm^-1): 44, 76, 101, 110, 132, 169, 231, 253, 325, 344, 404, 435, 445, 603, 622, 654, 696, 772, 810, 878, 911, 924, 936, 1005, 1015, 1042, 1059, 1069, 1074, 1107, 1131, 1148, 1198, 1239, 1271, 1276, 1283, 1328, 1344, 1360, 1379, 1399, 1409, 1415, 1443, 1483, 1486, 1489, 1508, 1511, 1800, 3011, 3017, 3032, 3062, 3085, 3102, 3124, 3133, 3140, 3149, 3182, 3796
Zero-point energy: 508 kJ/mol
Entropy at 298.15 K (vibrations below 60 cm^-1 counted as 60): 434.8 J/(mol K)
Rotational constants (GHz): 1.711, 0.871, 0.734

## NC(=O)[C@@H]1CCN([N+](=O)[O-])C(=O)C1, C6H9N3O4

Harmonic vibrations (cm^-1): 48, 55, 73, 94, 155, 216, 246, 294, 310, 328, 362, 407, 473, 509, 528, 536, 591, 624, 641, 711, 745, 774, 811, 842, 897, 918, 966, 1005, 1054, 1074, 1103, 1123, 1150, 1175, 1234, 1250, 1291, 1322, 1323, 1338, 1362, 1384, 1404, 1426, 1480, 1494, 1527, 1644, 1656, 1760, 1792, 3058, 3058, 3065, 3081, 3126, 3130, 3141, 3594, 3728
Zero-point energy: 446 kJ/mol
Entropy at 298.15 K (vibrations below 60 cm^-1 counted as 60): 450.4 J/(mol K)
Rotational constants (GHz): 1.462, 0.594, 0.536

## CC(=O)N(C=O)COC(=O)[C@@]1(Cl)O[C@@H]1SCN, C8H11ClN2O5S

Harmonic vibrations (cm^-1): 8, 28, 35, 41, 61, 66, 70, 102, 142, 152, 187, 199, 220, 232, 271, 276, 291, 332, 341, 374, 382, 442, 445, 466, 482, 554, 576, 614, 660, 716, 742, 753, 786, 809, 826, 861, 872, 930, 997, 1002, 1021, 1027, 1050, 1069, 1127, 1131, 1161, 1179, 1261, 1283, 1291, 1311, 1316, 1391, 1392, 1414, 1416, 1444, 1458, 1462, 1477, 1482, 1497, 1678, 1782, 1789, 1796, 3050, 3072, 3073, 3118, 3134, 3150, 3150, 3180, 3203, 3514, 3598
Zero-point energy: 534 kJ/mol
Entropy at 298.15 K (vibrations below 60 cm^-1 counted as 60): 591.8 J/(mol K)
Rotational constants (GHz): 0.685, 0.186, 0.170

## C[S@@](=O)C/C(O)=C/C1CC1, C7H12O2S

Harmonic vibrations (cm^-1): 39, 65, 74, 123, 166, 198, 235, 273, 312, 340, 384, 412, 438, 557, 644, 678, 699, 722, 779, 811, 832, 874, 888, 906, 916, 957, 984, 999, 1049, 1064, 1073, 1140, 1141, 1184, 1206, 1221, 1240, 1270, 1338, 1341, 1415, 1438, 1452, 1462, 1468, 1474, 1515, 1755, 3045, 3051, 3125, 3141, 3147, 3150, 3163, 3167, 3199, 3228, 3243, 3531
Zero-point energy: 477 kJ/mol
Entropy at 298.15 K (vibrations below 60 cm^-1 counted as 60): 438.5 J/(mol K)
Rotational constants (GHz): 2.744, 0.532, 0.507